**Enthalpies of isomers (computed, gas phase, 298.15 K, ±0.2 kcal/mol)**

C10H16O2S:

| isomer | ΔH relative to the lowest isomer listed (kcal/mol) |
| --- | --- |
| C1CS[C@H]2OCC[C@@H]3OCC[C@@]32C1 | 0.0 |
| C1CS[C@H]2OCC[C@H]3OCC[C@]32C1 | 3.9 |
| C1CS[C@H]2OCC[C@H]3OCC[C@@]32C1 | 5.3 |
| C1CS[C@H]2OCC[C@@H]3OCC[C@]32C1 | 24.9 |

C11H21N5O2S2:

| isomer | ΔH relative to the lowest isomer listed (kcal/mol) |
| --- | --- |
| CN[C@H]1S[C@@H](NS(=O)(=O)c2cnn[nH]2)C[C@@H]1C(C)(C)C | 0.0 |
| CN[C@H]1S[C@H](NS(=O)(=O)c2cnn[nH]2)C[C@H]1C(C)(C)C | 2.4 |
| CN[C@H]1S[C@H](NS(=O)(=O)c2cnn[nH]2)C[C@@H]1C(C)(C)C | 2.5 |
| CN[C@H]1S[C@@H](NS(=O)(=O)c2cnn[nH]2)C[C@H]1C(C)(C)C | 2.5 |

C10H14O2:

| isomer | ΔH relative to the lowest isomer listed (kcal/mol) |
| --- | --- |
| C=C/C=C(/C(=O)CO)C1CCC1 | 0.0 |
| C=C/C=C(\C(=O)CO)C1CCC1 | 0.9 |